Bond strengths, computed (gas phase, 298.15 K, ±0.5 kcal/mol):

**C=CCC(=NO)c1ccccc1**

| bond | radicals formed | bond dissociation enthalpy (kcal/mol) |
| --- | --- | --- |
| C-H | C=CCC(=NO)c1cc[c]cc1 + hydrogen atom, [H] | 112.9 |
| C-H | C=CCC(=NO)c1c[c]ccc1 + hydrogen atom, [H] | 112.6 |
| C-H | C=CCC(=NO)c1[c]cccc1 + hydrogen atom, [H] | 111.9 |
| C-H | [CH]=CCC(=NO)c1ccccc1 + hydrogen atom, [H] | 111.1 |
| C-C | C=CC[C]=NO + phenyl radical, [c]1ccccc1 | 110.6 |
| C-H | C=[C]CC(=NO)c1ccccc1 + hydrogen atom, [H] | 107.9 |
| C-C | vinyl radical, [CH]=C + [CH2]C(=NO)c1ccccc1 | 88.0 |
| O-H | C=CCC(=N[O])c1ccccc1 + hydrogen atom, [H] | 83.7 |
| C-C | allyl radical, [CH2]C=C + ON=[C]c1ccccc1 | 79.8 |
| C-H | C=C[CH]C(=NO)c1ccccc1 + hydrogen atom, [H] | 79.6 |
| N-O | C=CCC(=[N])c1ccccc1 + hydroxyl radical, [OH] | 62.9 |

**C=CCC(=NO)c1ccco1**

| bond | radicals formed | bond dissociation enthalpy (kcal/mol) |
| --- | --- | --- |
| C-H | C=CCC(=NO)c1c[c]co1 + hydrogen atom, [H] | 120.0 |
| C-H | C=CCC(=NO)c1[c]cco1 + hydrogen atom, [H] | 119.9 |
| C-C | C=CC[C]=NO + [c]1ccco1 | 119.7 |
| C-H | C=CCC(=NO)c1cc[c]o1 + hydrogen atom, [H] | 119.6 |
| C-H | [CH]=CCC(=NO)c1ccco1 + hydrogen atom, [H] | 111.5 |
| C-H | C=[C]CC(=NO)c1ccco1 + hydrogen atom, [H] | 108.3 |
| C-C | vinyl radical, [CH]=C + [CH2]C(=NO)c1ccco1 | 88.2 |
| O-H | C=CCC(=N[O])c1ccco1 + hydrogen atom, [H] | 83.8 |
| C-C | allyl radical, [CH2]C=C + ON=[C]c1ccco1 | 81.8 |
| C-H | C=C[CH]C(=NO)c1ccco1 + hydrogen atom, [H] | 80.9 |
| N-O | C=CCC(=[N])c1ccco1 + hydroxyl radical, [OH] | 63.7 |

**C=CCC(=NO)c1ccncc1**

| bond | radicals formed | bond dissociation enthalpy (kcal/mol) |
| --- | --- | --- |
| C-H | C=CCC(=NO)c1[c]cncc1 + hydrogen atom, [H] | 112.5 |
| C-H | [CH]=CCC(=NO)c1ccncc1 + hydrogen atom, [H] | 111.1 |
| C-C | C=CC[C]=NO + [c]1ccncc1 | 109.9 |
| C-H | C=[C]CC(=NO)c1ccncc1 + hydrogen atom, [H] | 108.1 |
| C-H | C=CCC(=NO)c1c[c]ncc1 + hydrogen atom, [H] | 107.4 |
| C-C | vinyl radical, [CH]=C + [CH2]C(=NO)c1ccncc1 | 87.9 |
| O-H | C=CCC(=N[O])c1ccncc1 + hydrogen atom, [H] | 83.7 |
| C-C | allyl radical, [CH2]C=C + ON=[C]c1ccncc1 | 80.7 |
| C-H | C=C[CH]C(=NO)c1ccncc1 + hydrogen atom, [H] | 79.1 |
| N-O | C=CCC(=[N])c1ccncc1 + hydroxyl radical, [OH] | 63.6 |